**Calculated bonds broken and formed (isolated molecules, 298.15 K, bond dissociation enthalpies in kJ/mol, machine-learned potential, ±2 kJ/mol)**

CC(=O)OCNC(=O)c1cccc(CO)c1 + Cl (hydrogen chloride) → CC(=O)Cl (acetyl chloride) + O=C(NCO)c1cccc(CO)c1
Broken: C-O in CC(=O)OCNC(=O)c1cccc(CO)c1 423.1, Cl-H in Cl (hydrogen chloride) 431.1
Formed: C-Cl in CC(=O)Cl (acetyl chloride) 352.4, O-H in O=C(NCO)c1cccc(CO)c1 451.8
ΔH = 854.2 - 804.2 = 50.0 kJ/mol

CC(C)CNc1cccc(C(C)C)c1 + C (methane) → CC(C)C (isobutane) + CNc1cccc(C(C)C)c1
Broken: C-C in CC(C)CNc1cccc(C(C)C)c1 331.9, C-H in C (methane) 438.0
Formed: C-C in CC(C)C (isobutane) 369.2, C-H in CNc1cccc(C(C)C)c1 382.3
ΔH = 769.9 - 751.5 = 18.4 kJ/mol

CC=CC(=O)CC(C)C + ClCl (chlorine) → CC=CC(=O)CCl + CC(C)Cl
Broken: C-C in CC=CC(=O)CC(C)C 343.5, Cl-Cl in ClCl (chlorine) 242.0
Formed: C-Cl in CC=CC(=O)CCl 316.6, C-Cl in CC(C)Cl 356.8
ΔH = 585.5 - 673.4 = -87.9 kJ/mol

CC(C)(C)C1CC(CN)OC1=O + S (hydrogen sulfide) → CC(C)(C)C1CC(S)OC1=O + CN (methylamine)
Broken: C-C in CC(C)(C)C1CC(CN)OC1=O 349.2, S-H in S (hydrogen sulfide) 380.5
Formed: C-S in CC(C)(C)C1CC(S)OC1=O 305.6, C-H in CN (methylamine) 387.8
ΔH = 729.7 - 693.4 = 36.3 kJ/mol

C=CC1CO1 (vinyloxirane) + CCl (chloromethane) → C=CC1OC1C + Cl (hydrogen chloride)
Broken: C-H in C=CC1CO1 (vinyloxirane) 431.9, C-Cl in CCl (chloromethane) 349.7
Formed: C-C in C=CC1OC1C 402.6, H-Cl in Cl (hydrogen chloride) 431.1
ΔH = 781.6 - 833.7 = -52.1 kJ/mol